# Bond lengths and angles, computed (isolated molecules, atoms numbered as in the SMILES, hydrogens last)

## O/N=C/c1cc(CN[C@]23CCCO[C@@H]2CCC3)c2ncncc2c1

{"bond": "O1-N2", "length_angstrom": 1.396}
{"bond": "N2=C3", "length_angstrom": 1.277}
{"bond": "C3-C4", "length_angstrom": 1.461}
{"bond": "C4:C5", "length_angstrom": 1.424}
{"bond": "C5:C6", "length_angstrom": 1.369}
{"bond": "C6-C7", "length_angstrom": 1.506}
{"bond": "C7-N8", "length_angstrom": 1.449}
{"bond": "N8-C9", "length_angstrom": 1.465}
{"bond": "C9-C10", "length_angstrom": 1.527}
{"bond": "C10-C11", "length_angstrom": 1.532}
{"bond": "C11-C12", "length_angstrom": 1.525}
{"bond": "C12-O13", "length_angstrom": 1.426}
{"bond": "O13-C14", "length_angstrom": 1.411}
{"bond": "C14-C15", "length_angstrom": 1.517}
{"bond": "C15-C16", "length_angstrom": 1.550}
{"bond": "C16-C17", "length_angstrom": 1.550}
{"bond": "C6:C18", "length_angstrom": 1.427}
{"bond": "C18:N19", "length_angstrom": 1.360}
{"bond": "N19:C20", "length_angstrom": 1.312}
{"bond": "C20:N21", "length_angstrom": 1.357}
{"bond": "N21:C22", "length_angstrom": 1.314}
{"bond": "C22:C23", "length_angstrom": 1.411}
{"bond": "C23:C24", "length_angstrom": 1.413}
{"bond": "C24:C4", "length_angstrom": 1.373}
{"bond": "C14-C9", "length_angstrom": 1.530}
{"bond": "C23:C18", "length_angstrom": 1.410}
{"bond": "C17-C9", "length_angstrom": 1.524}
{"bond": "O1-H25", "length_angstrom": 0.960}
{"bond": "C3-H26", "length_angstrom": 1.087}
{"bond": "C5-H27", "length_angstrom": 1.080}
{"bond": "C7-H28", "length_angstrom": 1.096}
{"bond": "C7-H29", "length_angstrom": 1.093}
{"bond": "N8-H30", "length_angstrom": 1.014}
{"bond": "C10-H31", "length_angstrom": 1.094}
{"bond": "C10-H32", "length_angstrom": 1.091}
{"bond": "C11-H33", "length_angstrom": 1.092}
{"bond": "C11-H34", "length_angstrom": 1.091}
{"bond": "C12-H35", "length_angstrom": 1.088}
{"bond": "C12-H36", "length_angstrom": 1.097}
{"bond": "C14-H37", "length_angstrom": 1.100}
{"bond": "C15-H38", "length_angstrom": 1.088}
{"bond": "C15-H39", "length_angstrom": 1.088}
{"bond": "C16-H40", "length_angstrom": 1.087}
{"bond": "C16-H41", "length_angstrom": 1.089}
{"bond": "C17-H42", "length_angstrom": 1.089}
{"bond": "C17-H43", "length_angstrom": 1.092}
{"bond": "C20-H44", "length_angstrom": 1.082}
{"bond": "C22-H45", "length_angstrom": 1.085}
{"bond": "C24-H46", "length_angstrom": 1.083}

{"angle": "O1-N2-C3", "value_degrees": 110.4}
{"angle": "N2-C3-C4", "value_degrees": 120.7}
{"angle": "C3-C4-C5", "value_degrees": 121.0}
{"angle": "C3-C4-C24", "value_degrees": 119.1}
{"angle": "C5-C4-C24", "value_degrees": 119.9}
{"angle": "C4-C5-C6", "value_degrees": 121.9}
{"angle": "C5-C6-C7", "value_degrees": 122.6}
{"angle": "C5-C6-C18", "value_degrees": 118.6}
{"angle": "C7-C6-C18", "value_degrees": 118.9}
{"angle": "C6-C7-N8", "value_degrees": 111.8}
{"angle": "C7-N8-C9", "value_degrees": 115.4}
{"angle": "N8-C9-C10", "value_degrees": 114.0}
{"angle": "N8-C9-C14", "value_degrees": 106.7}
{"angle": "N8-C9-C17", "value_degrees": 108.5}

## O/N=C\c1cc(CN[C@]23CCCO[C@@H]2CCC3)c2ncncc2c1

{"bond": "O1-N2", "length_angstrom": 1.396}
{"bond": "N2=C3", "length_angstrom": 1.282}
{"bond": "C3-C4", "length_angstrom": 1.466}
{"bond": "C4:C5", "length_angstrom": 1.426}
{"bond": "C5:C6", "length_angstrom": 1.370}
{"bond": "C6-C7", "length_angstrom": 1.506}
{"bond": "C7-N8", "length_angstrom": 1.450}
{"bond": "N8-C9", "length_angstrom": 1.466}
{"bond": "C9-C10", "length_angstrom": 1.527}
{"bond": "C10-C11", "length_angstrom": 1.532}
{"bond": "C11-C12", "length_angstrom": 1.525}
{"bond": "C12-O13", "length_angstrom": 1.426}
{"bond": "O13-C14", "length_angstrom": 1.411}
{"bond": "C14-C15", "length_angstrom": 1.516}
{"bond": "C15-C16", "length_angstrom": 1.550}
{"bond": "C16-C17", "length_angstrom": 1.550}
{"bond": "C6:C18", "length_angstrom": 1.422}
{"bond": "C18:N19", "length_angstrom": 1.362}
{"bond": "N19:C20", "length_angstrom": 1.311}
{"bond": "C20:N21", "length_angstrom": 1.359}
{"bond": "N21:C22", "length_angstrom": 1.313}
{"bond": "C22:C23", "length_angstrom": 1.413}
{"bond": "C23:C24", "length_angstrom": 1.412}
{"bond": "C24:C4", "length_angstrom": 1.379}
{"bond": "C14-C9", "length_angstrom": 1.530}
{"bond": "C23:C18", "length_angstrom": 1.410}
{"bond": "C17-C9", "length_angstrom": 1.525}
{"bond": "O1-H25", "length_angstrom": 0.960}
{"bond": "C3-H26", "length_angstrom": 1.084}
{"bond": "C5-H27", "length_angstrom": 1.082}
{"bond": "C7-H28", "length_angstrom": 1.096}
{"bond": "C7-H29", "length_angstrom": 1.093}
{"bond": "N8-H30", "length_angstrom": 1.014}
{"bond": "C10-H31", "length_angstrom": 1.091}
{"bond": "C10-H32", "length_angstrom": 1.094}
{"bond": "C11-H33", "length_angstrom": 1.091}
{"bond": "C11-H34", "length_angstrom": 1.092}
{"bond": "C12-H35", "length_angstrom": 1.088}
{"bond": "C12-H36", "length_angstrom": 1.097}
{"bond": "C14-H37", "length_angstrom": 1.100}
{"bond": "C15-H38", "length_angstrom": 1.088}
{"bond": "C15-H39", "length_angstrom": 1.088}
{"bond": "C16-H40", "length_angstrom": 1.087}
{"bond": "C16-H41", "length_angstrom": 1.089}
{"bond": "C17-H42", "length_angstrom": 1.089}
{"bond": "C17-H43", "length_angstrom": 1.092}
{"bond": "C20-H44", "length_angstrom": 1.082}
{"bond": "C22-H45", "length_angstrom": 1.085}
{"bond": "C24-H46", "length_angstrom": 1.077}

{"angle": "O1-N2-C3", "value_degrees": 113.4}
{"angle": "N2-C3-C4", "value_degrees": 132.6}
{"angle": "C3-C4-C5", "value_degrees": 115.1}
{"angle": "C3-C4-C24", "value_degrees": 125.9}
{"angle": "C5-C4-C24", "value_degrees": 119.0}
{"angle": "C4-C5-C6", "value_degrees": 123.0}
{"angle": "C5-C6-C7", "value_degrees": 122.7}
{"angle": "C5-C6-C18", "value_degrees": 118.0}
{"angle": "C7-C6-C18", "value_degrees": 119.3}
{"angle": "C6-C7-N8", "value_degrees": 111.8}
{"angle": "C7-N8-C9", "value_degrees": 115.1}
{"angle": "N8-C9-C10", "value_degrees": 114.0}
{"angle": "N8-C9-C14", "value_degrees": 106.8}
{"angle": "N8-C9-C17", "value_degrees": 108.6}

## O/N=C/c1cc(CO[C@]23CCCC[C@H]2CCNC3)ccn1

{"bond": "O1-N2", "length_angstrom": 1.396}
{"bond": "N2=C3", "length_angstrom": 1.276}
{"bond": "C3-C4", "length_angstrom": 1.468}
{"bond": "C4:C5", "length_angstrom": 1.397}
{"bond": "C5:C6", "length_angstrom": 1.384}
{"bond": "C6-C7", "length_angstrom": 1.504}
{"bond": "C7-O8", "length_angstrom": 1.405}
{"bond": "O8-C9", "length_angstrom": 1.436}
{"bond": "C9-C10", "length_angstrom": 1.528}
{"bond": "C10-C11", "length_angstrom": 1.525}
{"bond": "C11-C12", "length_angstrom": 1.525}
{"bond": "C12-C13", "length_angstrom": 1.526}
{"bond": "C13-C14", "length_angstrom": 1.530}
{"bond": "C14-C15", "length_angstrom": 1.529}
{"bond": "C15-C16", "length_angstrom": 1.519}
{"bond": "C16-N17", "length_angstrom": 1.458}
{"bond": "N17-C18", "length_angstrom": 1.454}
{"bond": "C6:C19", "length_angstrom": 1.395}
{"bond": "C19:C20", "length_angstrom": 1.386}
{"bond": "C20:N21", "length_angstrom": 1.336}
{"bond": "N21:C4", "length_angstrom": 1.338}
{"bond": "C14-C9", "length_angstrom": 1.535}
{"bond": "C18-C9", "length_angstrom": 1.529}
{"bond": "O1-H22", "length_angstrom": 0.960}
{"bond": "C3-H23", "length_angstrom": 1.085}
{"bond": "C5-H24", "length_angstrom": 1.078}
{"bond": "C7-H25", "length_angstrom": 1.095}
{"bond": "C7-H26", "length_angstrom": 1.096}
{"bond": "C10-H27", "length_angstrom": 1.092}
{"bond": "C10-H28", "length_angstrom": 1.091}
{"bond": "C11-H29", "length_angstrom": 1.093}
{"bond": "C11-H30", "length_angstrom": 1.091}
{"bond": "C12-H31", "length_angstrom": 1.093}
{"bond": "C12-H32", "length_angstrom": 1.091}
{"bond": "C13-H33", "length_angstrom": 1.091}
{"bond": "C13-H34", "length_angstrom": 1.093}
{"bond": "C14-H35", "length_angstrom": 1.095}
{"bond": "C15-H36", "length_angstrom": 1.092}
{"bond": "C15-H37", "length_angstrom": 1.091}
{"bond": "C16-H38", "length_angstrom": 1.089}
{"bond": "C16-H39", "length_angstrom": 1.102}
{"bond": "N17-H40", "length_angstrom": 1.010}
{"bond": "C18-H41", "length_angstrom": 1.092}
{"bond": "C18-H42", "length_angstrom": 1.102}
{"bond": "C19-H43", "length_angstrom": 1.082}
{"bond": "C20-H44", "length_angstrom": 1.082}

{"angle": "O1-N2-C3", "value_degrees": 110.5}
{"angle": "N2-C3-C4", "value_degrees": 120.3}
{"angle": "C3-C4-C5", "value_degrees": 121.8}
{"angle": "C3-C4-N21", "value_degrees": 114.6}
{"angle": "C5-C4-N21", "value_degrees": 123.6}
{"angle": "C4-C5-C6", "value_degrees": 118.8}
{"angle": "C5-C6-C7", "value_degrees": 121.8}
{"angle": "C5-C6-C19", "value_degrees": 118.0}
{"angle": "C7-C6-C19", "value_degrees": 120.2}
{"angle": "C6-C7-O8", "value_degrees": 109.3}
{"angle": "C7-O8-C9", "value_degrees": 117.0}
{"angle": "O8-C9-C10", "value_degrees": 110.9}
{"angle": "O8-C9-C14", "value_degrees": 103.5}
{"angle": "O8-C9-C18", "value_degrees": 109.7}

## O/N=C/c1cc(CO[C@]23CCCC[C@@H]2CCNC3)ccn1

{"bond": "O1-N2", "length_angstrom": 1.395}
{"bond": "N2=C3", "length_angstrom": 1.276}
{"bond": "C3-C4", "length_angstrom": 1.468}
{"bond": "C4:C5", "length_angstrom": 1.398}
{"bond": "C5:C6", "length_angstrom": 1.384}
{"bond": "C6-C7", "length_angstrom": 1.503}
{"bond": "C7-O8", "length_angstrom": 1.405}
{"bond": "O8-C9", "length_angstrom": 1.438}
{"bond": "C9-C10", "length_angstrom": 1.525}
{"bond": "C10-C11", "length_angstrom": 1.526}
{"bond": "C11-C12", "length_angstrom": 1.526}
{"bond": "C12-C13", "length_angstrom": 1.525}
{"bond": "C13-C14", "length_angstrom": 1.524}
{"bond": "C14-C15", "length_angstrom": 1.525}
{"bond": "C15-C16", "length_angstrom": 1.526}
{"bond": "C16-N17", "length_angstrom": 1.461}
{"bond": "N17-C18", "length_angstrom": 1.454}
{"bond": "C6:C19", "length_angstrom": 1.395}
{"bond": "C19:C20", "length_angstrom": 1.386}
{"bond": "C20:N21", "length_angstrom": 1.336}
{"bond": "N21:C4", "length_angstrom": 1.337}
{"bond": "C14-C9", "length_angstrom": 1.534}
{"bond": "C18-C9", "length_angstrom": 1.532}
{"bond": "O1-H22", "length_angstrom": 0.960}
{"bond": "C3-H23", "length_angstrom": 1.085}
{"bond": "C5-H24", "length_angstrom": 1.079}
{"bond": "C7-H25", "length_angstrom": 1.096}
{"bond": "C7-H26", "length_angstrom": 1.096}
{"bond": "C10-H27", "length_angstrom": 1.094}
{"bond": "C10-H28", "length_angstrom": 1.093}
{"bond": "C11-H29", "length_angstrom": 1.091}
{"bond": "C11-H30", "length_angstrom": 1.093}
{"bond": "C12-H31", "length_angstrom": 1.091}
{"bond": "C12-H32", "length_angstrom": 1.095}
{"bond": "C13-H33", "length_angstrom": 1.092}
{"bond": "C13-H34", "length_angstrom": 1.092}
{"bond": "C14-H35", "length_angstrom": 1.098}
{"bond": "C15-H36", "length_angstrom": 1.093}
{"bond": "C15-H37", "length_angstrom": 1.093}
{"bond": "C16-H38", "length_angstrom": 1.094}
{"bond": "C16-H39", "length_angstrom": 1.090}
{"bond": "N17-H40", "length_angstrom": 1.014}
{"bond": "C18-H41", "length_angstrom": 1.091}
{"bond": "C18-H42", "length_angstrom": 1.094}
{"bond": "C19-H43", "length_angstrom": 1.082}
{"bond": "C20-H44", "length_angstrom": 1.082}

{"angle": "O1-N2-C3", "value_degrees": 110.5}
{"angle": "N2-C3-C4", "value_degrees": 120.3}
{"angle": "C3-C4-C5", "value_degrees": 121.8}
{"angle": "C3-C4-N21", "value_degrees": 114.6}
{"angle": "C5-C4-N21", "value_degrees": 123.5}
{"angle": "C4-C5-C6", "value_degrees": 118.8}
{"angle": "C5-C6-C7", "value_degrees": 121.9}
{"angle": "C5-C6-C19", "value_degrees": 118.0}
{"angle": "C7-C6-C19", "value_degrees": 120.1}
{"angle": "C6-C7-O8", "value_degrees": 109.2}
{"angle": "C7-O8-C9", "value_degrees": 116.7}
{"angle": "O8-C9-C10", "value_degrees": 111.5}
{"angle": "O8-C9-C14", "value_degrees": 104.8}
{"angle": "O8-C9-C18", "value_degrees": 109.5}

## O/N=C\c1cc(CO[C@]23CCCC[C@H]2CCNC3)ccn1

{"bond": "O1-N2", "length_angstrom": 1.365}
{"bond": "N2=C3", "length_angstrom": 1.289}
{"bond": "C3-C4", "length_angstrom": 1.464}
{"bond": "C4:C5", "length_angstrom": 1.398}
{"bond": "C5:C6", "length_angstrom": 1.385}
{"bond": "C6-C7", "length_angstrom": 1.509}
{"bond": "C7-O8", "length_angstrom": 1.405}
{"bond": "O8-C9", "length_angstrom": 1.442}
{"bond": "C9-C10", "length_angstrom": 1.525}
{"bond": "C10-C11", "length_angstrom": 1.525}
{"bond": "C11-C12", "length_angstrom": 1.524}
{"bond": "C12-C13", "length_angstrom": 1.526}
{"bond": "C13-C14", "length_angstrom": 1.530}
{"bond": "C14-C15", "length_angstrom": 1.532}
{"bond": "C15-C16", "length_angstrom": 1.519}
{"bond": "C16-N17", "length_angstrom": 1.457}
{"bond": "N17-C18", "length_angstrom": 1.456}
{"bond": "C6:C19", "length_angstrom": 1.394}
{"bond": "C19:C20", "length_angstrom": 1.385}
{"bond": "C20:N21", "length_angstrom": 1.335}
{"bond": "N21:C4", "length_angstrom": 1.344}
{"bond": "C14-C9", "length_angstrom": 1.539}
{"bond": "C18-C9", "length_angstrom": 1.530}
{"bond": "O1-H22", "length_angstrom": 0.985}
{"bond": "C3-H23", "length_angstrom": 1.082}
{"bond": "C5-H24", "length_angstrom": 1.081}
{"bond": "C7-H25", "length_angstrom": 1.092}
{"bond": "C7-H26", "length_angstrom": 1.093}
{"bond": "C10-H27", "length_angstrom": 1.090}
{"bond": "C10-H28", "length_angstrom": 1.092}
{"bond": "C11-H29", "length_angstrom": 1.091}
{"bond": "C11-H30", "length_angstrom": 1.091}
{"bond": "C12-H31", "length_angstrom": 1.091}
{"bond": "C12-H32", "length_angstrom": 1.093}
{"bond": "C13-H33", "length_angstrom": 1.092}
{"bond": "C13-H34", "length_angstrom": 1.092}
{"bond": "C14-H35", "length_angstrom": 1.096}
{"bond": "C15-H36", "length_angstrom": 1.090}
{"bond": "C15-H37", "length_angstrom": 1.092}
{"bond": "C16-H38", "length_angstrom": 1.089}
{"bond": "C16-H39", "length_angstrom": 1.102}
{"bond": "N17-H40", "length_angstrom": 1.010}
{"bond": "C18-H41", "length_angstrom": 1.102}
{"bond": "C18-H42", "length_angstrom": 1.091}
{"bond": "C19-H43", "length_angstrom": 1.082}
{"bond": "C20-H44", "length_angstrom": 1.082}

{"angle": "O1-N2-C3", "value_degrees": 118.0}
{"angle": "N2-C3-C4", "value_degrees": 129.6}
{"angle": "C3-C4-C5", "value_degrees": 119.3}
{"angle": "C3-C4-N21", "value_degrees": 118.5}
{"angle": "C5-C4-N21", "value_degrees": 122.2}
{"angle": "C4-C5-C6", "value_degrees": 119.4}
{"angle": "C5-C6-C7", "value_degrees": 121.7}
{"angle": "C5-C6-C19", "value_degrees": 118.0}
{"angle": "C7-C6-C19", "value_degrees": 120.3}
{"angle": "C6-C7-O8", "value_degrees": 113.0}
{"angle": "C7-O8-C9", "value_degrees": 118.5}
{"angle": "O8-C9-C10", "value_degrees": 103.6}
{"angle": "O8-C9-C14", "value_degrees": 110.5}
{"angle": "O8-C9-C18", "value_degrees": 110.4}

## O/N=C/c1cc(Cl)c[nH]1

{"bond": "O1-N2", "length_angstrom": 1.398}
{"bond": "N2=C3", "length_angstrom": 1.279}
{"bond": "C3-C4", "length_angstrom": 1.442}
{"bond": "C4:C5", "length_angstrom": 1.381}
{"bond": "C5:C6", "length_angstrom": 1.413}
{"bond": "C6-Cl7", "length_angstrom": 1.714}
{"bond": "C6:C8", "length_angstrom": 1.374}
{"bond": "C8:N9", "length_angstrom": 1.365}
{"bond": "N9:C4", "length_angstrom": 1.367}
{"bond": "O1-H10", "length_angstrom": 0.960}
{"bond": "C3-H11", "length_angstrom": 1.085}
{"bond": "C5-H12", "length_angstrom": 1.076}
{"bond": "C8-H13", "length_angstrom": 1.074}
{"bond": "N9-H14", "length_angstrom": 1.004}

{"angle": "O1-N2-C3", "value_degrees": 110.5}
{"angle": "N2-C3-C4", "value_degrees": 119.6}
{"angle": "C3-C4-C5", "value_degrees": 129.8}
{"angle": "C3-C4-N9", "value_degrees": 122.2}
{"angle": "C5-C4-N9", "value_degrees": 108.0}
{"angle": "C4-C5-C6", "value_degrees": 106.4}
{"angle": "C5-C6-Cl7", "value_degrees": 126.0}
{"angle": "C5-C6-C8", "value_degrees": 108.5}
{"angle": "Cl7-C6-C8", "value_degrees": 125.4}
{"angle": "C6-C8-N9", "value_degrees": 107.0}
{"angle": "C8-N9-C4", "value_degrees": 110.1}